# Acidities of CC(=O)CCc1cccc(C)c1, computed (isolated molecules, 298.15 K, from a machine-learned potential, ±0.02 eV)

ion formed,atom,deprotonation enthalpy (eV)
CC(=O)[CH-]Cc1cccc(C)c1,C,15.667
[CH2-]C(=O)CCc1cccc(C)c1,C,15.748